## Calculated bond strengths (isolated molecules, 298.15 K, from a machine-learned potential, ±2 kJ/mol)

### SC1CCNC1

| bond | radicals formed | bond dissociation enthalpy (kJ/mol) |
| --- | --- | --- |
| C-H | SC1[CH]CNC1 + [H] | 401 |
| C-H | S[C]1CCNC1 + [H] | 386 |
| N-H | SC1CC[N]C1 + [H] | 385 |
| C-H | SC1C[CH]NC1 + [H] | 379 |
| C-H | SC1[CH]NCC1 + [H] | 371 |
| S-H | [S]C1CCNC1 + [H] | 360 |
| C-S | [SH] + [CH]1CCNC1 | 303 |

### SN1CCCC1

| bond | radicals formed | bond dissociation enthalpy (kJ/mol) |
| --- | --- | --- |
| C-H | SN1C[CH]CC1 + [H] | 409 |
| C-H | SN1[CH]CCC1 + [H] | 384 |
| S-H | [S]N1CCCC1 + [H] | 287 |
| N-S | [SH] + C1CC[N]C1 | 249 |

### C#CC(N)C(=O)NC

| bond | radicals formed | bond dissociation enthalpy (kJ/mol) |
| --- | --- | --- |
| C-H | [C]#CC(N)C(=O)NC + [H] | 557 |
| N-H | C#CC(N)C(=O)[N]C + [H] | 453 |
| C-C | [C]#C + CNC(=O)[CH]N | 442 |
| N-H | C#CC([NH])C(=O)NC + [H] | 422 |
| C-N | C#CC(N)[C]=O + C[NH] | 414 |
| C-N | C#CC(N)C([NH])=O + [CH3] | 404 |
| C-H | C#CC(N)C(=O)N[CH2] + [H] | 392 |
| C-H | C#C[C](N)C(=O)NC + [H] | 300 |
| C-N | C#C[CH]C(=O)NC + [NH2] | 297 |
| C-C | C#C[CH]N + CN[C]=O | 290 |

### C#CC(N)C(=O)NCF

| bond | radicals formed | bond dissociation enthalpy (kJ/mol) |
| --- | --- | --- |
| C-H | [C]#CC(N)C(=O)NCF + [H] | 559 |
| N-H | C#CC(N)C(=O)[N]CF + [H] | 462 |
| C-F | C#CC(N)C(=O)N[CH2] + [F] | 455 |
| C-C | [C]#C + N[CH]C(=O)NCF | 434 |
| C-N | C#CC(N)C([NH])=O + [CH2]F | 428 |
| N-H | C#CC([NH])C(=O)NCF + [H] | 425 |
| C-H | C#CC(N)C(=O)N[CH]F + [H] | 412 |
| C-N | C#CC(N)[C]=O + [NH]CF | 409 |
| C-H | C#C[C](N)C(=O)NCF + [H] | 297 |
| C-N | C#C[CH]C(=O)NCF + [NH2] | 295 |
| C-C | C#C[CH]N + O=[C]NCF | 292 |

### C#CC(N)C(=O)NCN

| bond | radicals formed | bond dissociation enthalpy (kJ/mol) |
| --- | --- | --- |
| C-H | [C]#CC(N)C(=O)NCN + [H] | 558 |
| C-C | [C]#C + N[CH]C(=O)NCN | 456 |
| N-H | C#CC(N)C(=O)[N]CN + [H] | 456 |
| N-H | C#CC(N)C(=O)NC[NH] + [H] | 431 |
| N-H | C#CC([NH])C(=O)NCN + [H] | 423 |
| C-N | C#CC(N)[C]=O + [NH]CN | 416 |
| C-N | C#CC(N)C([NH])=O + [CH2]N | 394 |
| C-H | C#CC(N)C(=O)N[CH]N + [H] | 392 |
| C-N | C#CC(N)C(=O)N[CH2] + [NH2] | 347 |
| C-H | C#C[C](N)C(=O)NCN + [H] | 299 |
| C-N | C#C[CH]C(=O)NCN + [NH2] | 296 |
| C-C | C#C[CH]N + NCN[C]=O | 290 |

### C#CC(N)C(=O)NCS

| bond | radicals formed | bond dissociation enthalpy (kJ/mol) |
| --- | --- | --- |
| C-H | [C]#CC(N)C(=O)NCS + [H] | 558 |
| N-H | C#CC(N)C(=O)[N]CS + [H] | 461 |
| C-C | [C]#C + N[CH]C(=O)NCS | 452 |
| N-H | C#CC([NH])C(=O)NCS + [H] | 425 |
| C-N | C#CC(N)[C]=O + [NH]CS | 413 |
| C-N | C#CC(N)C([NH])=O + [CH2]S | 385 |
| C-H | C#CC(N)C(=O)N[CH]S + [H] | 385 |
| S-H | C#CC(N)C(=O)NC[S] + [H] | 370 |
| C-H | C#C[C](N)C(=O)NCS + [H] | 298 |
| C-N | C#C[CH]C(=O)NCS + [NH2] | 296 |
| C-C | C#C[CH]N + O=[C]NCS | 294 |
| C-S | C#CC(N)C(=O)N[CH2] + [SH] | 288 |